Conformers of CC(C)c1ccc(S(=O)(=O)c2cnno2)c(Cl)n1 (calculated, isolated molecules, atoms numbered as in the SMILES, hydrogens last, ±0.004 eV):

{"conformer": "1", "shape": "C1-C2-C4-C5 -114°; C6-C7-S8-O9 -132°; C7-S8-C11-C12 124°", "delta_e_ev": 0.000}
{"conformer": "2", "shape": "C1-C2-C4-C5 -64°; C6-C7-S8-O9 132°; C7-S8-C11-C12 -122°", "delta_e_ev": 0.042}
{"conformer": "3", "shape": "C1-C2-C4-C5 -122°; C6-C7-S8-O9 4°; C7-S8-C11-C12 106°", "delta_e_ev": 0.075}